# Electron affinities of radicals (computed, isolated molecules, 298.15 K, machine-learned potential, ±0.02 eV)

radical	anion	electron affinity (eV)
C1Cc2nnsc2C[N]1	C1Cc2nnsc2C[N-]1	1.540
C1Cc2snnc2C[N]1	C1Cc2snnc2C[N-]1	1.462
C1[N]C2CCC2CO1	C1[N-]C2CCC2CO1	1.189
C1[N]C2CCC2O1	C1[N-]C2CCC2O1	1.145